# Conformers, computed (isolated molecules, atoms numbered as in the SMILES, hydrogens last, ±0.1 kcal/mol)

## CC[C@@H](Cl)C(C)=O

{"conformer": "1", "shape": "C1-C2-C3-Cl4 172°; C2-C3-C5-C6 163°", "relative_energy_kcal_per_mol": 0.00}
{"conformer": "2", "shape": "C1-C2-C3-Cl4 178°; C2-C3-C5-C6 -59°", "relative_energy_kcal_per_mol": 0.01}
{"conformer": "3", "shape": "C1-C2-C3-Cl4 -66°; C2-C3-C5-C6 -108°", "relative_energy_kcal_per_mol": 0.03}
{"conformer": "4", "shape": "C1-C2-C3-Cl4 63°; C2-C3-C5-C6 175°", "relative_energy_kcal_per_mol": 0.06}
{"conformer": "5", "shape": "C1-C2-C3-Cl4 66°; C2-C3-C5-C6 -61°", "relative_energy_kcal_per_mol": 0.13}

## CS[C@@]12CCCS[C@@H]1CN(C(=O)NC(C)(C)CB(O)O)CN2

{"conformer": "1", "shape": "C1-S2-C3-C4 61°; C9-N10-C11-O12 -4°; N10-C11-N13-C14 175°; C11-N13-C14-C15 -70°; N13-C14-C17-B18 40°; S2 on C3 axial; N22 on C3 equatorial; C9 on C8 axial; hydrogen bond O20-H···O12 1.97 Å", "relative_energy_kcal_per_mol": 0.00}
{"conformer": "2", "shape": "C1-S2-C3-C4 -71°; C9-N10-C11-O12 -5°; N10-C11-N13-C14 -175°; C11-N13-C14-C15 64°; N13-C14-C17-B18 70°", "relative_energy_kcal_per_mol": 4.40}
{"conformer": "3", "shape": "C1-S2-C3-C4 -93°; C9-N10-C11-O12 3°; N10-C11-N13-C14 -171°; C11-N13-C14-C15 58°; N13-C14-C17-B18 -64°; S2 on C3 axial; N22 on C3 equatorial; C9 on C8 axial; hydrogen bond N13-H···O19 2.07 Å", "relative_energy_kcal_per_mol": 5.92}
{"conformer": "4", "shape": "C1-S2-C3-C4 180°; C9-N10-C11-O12 -175°; N10-C11-N13-C14 -150°; C11-N13-C14-C15 168°; N13-C14-C17-B18 45°", "relative_energy_kcal_per_mol": 6.41}
{"conformer": "5", "shape": "C1-S2-C3-C4 -174°; C9-N10-C11-O12 -153°; N10-C11-N13-C14 169°; C11-N13-C14-C15 65°; N13-C14-C17-B18 175°", "relative_energy_kcal_per_mol": 6.83}